Computed reaction enthalpies from bond strengths (isolated molecules, 298.15 K, bond dissociation enthalpies in kcal/mol, machine-learned potential, ±0.6 kcal/mol):

C=CC(CC(C=C)N(C)C)C1CCC1 + O → C=CC(CO)N(C)C + C=CCC1CCC1: ΔH 11.9 kcal/mol
  broken: C-C in C=CC(CC(C=C)N(C)C)C1CCC1 74.4, O-H in O 118.6
  formed: C-O in C=CC(CO)N(C)C 95.8, C-H in C=CCC1CCC1 85.3